Computed conformers of C=Cc1ccc2ccc(S)nc2c1 (isolated molecules, atoms numbered as in the SMILES, hydrogens last, from a machine-learned potential, ±0.1 kcal/mol)

conformer,shape,energy above the lowest (kcal/mol)
1,C1-C2-C3-C4 0°; C8-C9-S10-H21 180°,0.00
2,C1-C2-C3-C4 -163°; C8-C9-S10-H21 -180°,0.68
3,C1-C2-C3-C4 -2°; C8-C9-S10-H21 1°,1.08